# Calculated enthalpies of isomers (isolated molecules, 298.15 K)

## C11H20O (±0.2 kcal/mol)

isomer                       relative enthalpy (kcal/mol)
COC[C@@H]1C=CCC[C@H]1C(C)C   0.0
COC[C@@H]1C=CCC[C@@H]1C(C)C  1.1

## C7H12N2 (±0.19 kcal/mol)

isomer                   relative enthalpy (kcal/mol)
N#C[C@H]1CC[C@@H](N)CC1  0.2
N#C[C@H]1CC[C@H](N)CC1   0.0

## C8H12O4 (±0.2 kcal/mol)

isomer                          relative enthalpy (kcal/mol)
CC[C@@H]1C[C@@H](OC(C)=O)OC1=O  0.0
CC[C@@H]1C[C@H](OC(C)=O)OC1=O   1.2

## C8H9FN2O4 (±0.7 kcal/mol)

isomer                                           relative enthalpy (kcal/mol)
N#C[C@@]1(F)C[C@@H]([N+](=O)[O-])CC[C@H]1C(=O)O  23.8
COC(=O)[C@@H]1C[C@]1(F)C(=O)OCNC#N               0.0

## C14H12F3N5O2 (±1 kcal/mol)

isomer                                          relative enthalpy (kcal/mol)
C#Cc1cc(CC)nc(CCn2nncc2C(F)(F)F)c1[N+](=O)[O-]  105.4
FC(F)(F)Oc1nc(NCCCc2ncnc3ccccc23)no1            0.0

## C13H14FN (±0.2 kcal/mol)

isomer                      relative enthalpy (kcal/mol)
Nc1ccc(/C=C/C=C\C=C/CF)cc1  3.3
Nc1ccc(/C=C/C=C/C=C/CF)cc1  0.0
Nc1ccc(/C=C/C=C\C=C\CF)cc1  1.5
Nc1ccc(/C=C/C=C/C=C\CF)cc1  1.7